# Acidities, calculated (gas phase, 298.15 K, machine-learned potential, ±0.6 kcal/mol)

## COC(=O)CNc1cccc(C)c1

{"ion_formed": "COC(=O)C[N-]c1cccc(C)c1", "atom": "N", "deprotonation_enthalpy_kcal_per_mol": 361.4}
{"ion_formed": "COC(=O)[CH-]Nc1cccc(C)c1", "atom": "C", "deprotonation_enthalpy_kcal_per_mol": 362.3}

## C=CC1C(=O)NC(=O)C1N

{"ion_formed": "C=CC1C(=O)[N-]C(=O)C1N", "atom": "N", "deprotonation_enthalpy_kcal_per_mol": 337.8}
{"ion_formed": "C=C[C-]1C(=O)NC(=O)C1N", "atom": "C", "deprotonation_enthalpy_kcal_per_mol": 341.3}
{"ion_formed": "C=CC1C(=O)NC(=O)[C-]1N", "atom": "C", "deprotonation_enthalpy_kcal_per_mol": 357.2}
{"ion_formed": "C=CC1C(=O)NC(=O)C1[NH-]", "atom": "N", "deprotonation_enthalpy_kcal_per_mol": 375.4}

## O=[N+]([O-])c1cccc2cc(F)[nH]c12

{"ion_formed": "O=[N+]([O-])c1cccc2cc(F)[n-]c12", "atom": "N", "deprotonation_enthalpy_kcal_per_mol": 333.6}